Bond lengths and angles of OCC[C@]1(F)CN[C@@H]2CC[C@@H]2C1, computed (gas phase, atoms numbered as in the SMILES, hydrogens last):

bond	length (Å)
O1-C2	1.409
C2-C3	1.519
C3-C4	1.525
C4-F5	1.413
C4-C6	1.525
C6-N7	1.459
N7-C8	1.459
C8-C9	1.538
C9-C10	1.547
C10-C11	1.551
C11-C12	1.529
C12-C4	1.534
C11-C8	1.543
O1-H13	0.975
C2-H14	1.089
C2-H15	1.096
C3-H16	1.092
C3-H17	1.093
C6-H18	1.089
C6-H19	1.097
N7-H20	1.012
C8-H21	1.095
C9-H22	1.088
C9-H23	1.089
C10-H24	1.085
C10-H25	1.087
C11-H26	1.091
C12-H27	1.091
C12-H28	1.092

angle	value (degrees)
O1-C2-C3	114.5
C2-C3-C4	118.6
C3-C4-F5	103.6
C3-C4-C6	115.1
C3-C4-C12	115.3
F5-C4-C6	104.1
F5-C4-C12	106.1
C6-C4-C12	111.1
C4-C6-N7	110.1
C6-N7-C8	110.6
N7-C8-C9	110.9
N7-C8-C11	108.2
C9-C8-C11	88.3
C8-C9-C10	88.4